One bond to hydrogen stretched or pressed: computed positions (Å) and forces (kJ/mol/Å, ±0.9); atoms in the order of the SMILES, hydrogens last

molecule	bond	relaxed length (Å)	length (Å)	force on H, away from its neighbour (kJ/mol/Å)	energy above the relaxed shape (kJ/mol)
CN(C)[C@H](NC(F)F)C(=O)O	N5–H19	1.014	1.317	-514.8	106.4
N#CC[C@H](O)[C@H](O)[C@@H]1CO1	C9–H18	1.082	0.995	373.1	14.8

## CN(C)[C@H](NC(F)F)C(=O)O

C1: at (0.493, -1.844, -0.442); force (0.6, -1.3, -0.8)
N2: at (0.941, -0.453, -0.418); force (-0.9, -2.3, 1.3)
C3: at (1.866, -0.237, 0.689); force (-1.2, 1.4, -2.2)
C4: at (-0.182, 0.472, -0.386); force (-34.9, -5.3, -3.6)
N5: at (-1.179, 0.224, 0.637); force (-379.3, -144.5, -175.1)
C6: at (-1.390, 1.300, 1.535); force (-42.9, 0.2, -26.9)
F7: at (-0.257, 1.510, 2.249); force (7.3, -5.5, 1.8)
F8: at (-2.371, 0.950, 2.390); force (1.9, 3.0, 5.8)
C9: at (-0.834, 0.484, -1.777); force (9.7, 1.7, -3.4)
O10: at (-2.008, 0.666, -1.948); force (-7.2, -3.6, -8.7)
O11: at (0.036, 0.307, -2.768); force (-2.8, 1.1, 1.6)
H12: at (-0.174, -2.008, -1.288); force (-0.8, 0.2, 0.8)
H13: at (-0.030, -2.117, 0.478); force (-0.7, 0.0, 0.6)
H14: at (1.361, -2.487, -0.564); force (0.6, 0.0, -0.5)
H15: at (2.730, -0.883, 0.553); force (0.4, -0.5, 0.0)
H16: at (2.200, 0.799, 0.689); force (0.5, 0.4, 0.5)
H17: at (1.405, -0.456, 1.656); force (-0.4, -0.4, 1.4)
H18: at (0.248, 1.469, -0.249); force (-0.3, 4.8, 0.6)
H19: at (-2.332, -0.082, 0.078); force (449.9, 149.7, 203.3)
H20: at (-1.664, 2.258, 1.083); force (2.0, -0.1, 3.0)
H21: at (0.871, 0.057, -2.325); force (-1.3, 0.9, 0.6)

## N#CC[C@H](O)[C@H](O)[C@@H]1CO1

N1: at (-0.153, 3.837, 1.893); force (-2.5, 4.6, 1.6)
C2: at (0.305, 2.800, 1.667); force (3.0, -4.7, -2.0)
C3: at (0.784, 1.460, 1.334); force (-2.8, -1.3, 0.7)
C4: at (-0.214, 0.770, 0.403); force (-0.7, 0.1, 1.7)
O5: at (-1.483, 0.645, 1.014); force (2.4, -1.9, -1.2)
C6: at (0.254, -0.647, 0.083); force (-2.5, 0.6, -1.4)
O7: at (1.561, -0.624, -0.440); force (0.3, 0.2, 0.5)
C8: at (-0.700, -1.306, -0.886); force (7.2, 4.4, -0.7)
C9: at (-0.257, -2.396, -1.745); force (248.1, 222.4, 133.8)
O10: at (-0.369, -1.056, -2.260); force (-1.2, 6.1, 1.9)
H11: at (1.760, 1.521, 0.859); force (1.0, 0.6, -0.6)
H12: at (0.880, 0.882, 2.253); force (0.5, 0.5, -0.7)
H13: at (-0.286, 1.337, -0.533); force (0.3, 0.0, 0.3)
H14: at (-1.837, 1.523, 1.178); force (-0.8, 1.4, 0.2)
H15: at (0.275, -1.215, 1.015); force (0.6, -0.2, -0.3)
H16: at (1.461, -0.475, -1.390); force (-0.3, -0.4, -0.1)
H17: at (-1.750, -1.208, -0.649); force (-1.8, -0.1, -0.3)
H18: at (-0.931, -3.031, -2.109); force (-253.7, -236.6, -137.3)
H19: at (0.757, -2.759, -1.656); force (2.9, 4.1, 3.7)